Bond dissociation enthalpy by substituent (calculated, isolated molecules, 298.15 K, from a machine-learned potential, ±2 kJ/mol)

{"substituent": "methoxy", "molecule": "COC(NC(=O)c1ccccc1)C(=O)O", "product": "COC([NH])C(=O)O + O=[C]c1ccccc1", "bond_dissociation_enthalpy_kj_per_mol": 401.6}
{"substituent": "carbamoyl", "molecule": "NC(=O)C(NC(=O)c1ccccc1)C(=O)O", "product": "[NH]C(C(N)=O)C(=O)O + O=[C]c1ccccc1", "bond_dissociation_enthalpy_kj_per_mol": 402.1}
{"substituent": "mercapto", "molecule": "O=C(NC(S)C(=O)O)c1ccccc1", "product": "O=[C]c1ccccc1 + [NH]C(S)C(=O)O", "bond_dissociation_enthalpy_kj_per_mol": 403.2}
{"substituent": "bromo", "molecule": "O=C(NC(Br)C(=O)O)c1ccccc1", "product": "O=[C]c1ccccc1 + [NH]C(Br)C(=O)O", "bond_dissociation_enthalpy_kj_per_mol": 404.5}
{"substituent": "tert-butyl", "molecule": "CC(C)(C)C(NC(=O)c1ccccc1)C(=O)O", "product": "CC(C)(C)C([NH])C(=O)O + O=[C]c1ccccc1", "bond_dissociation_enthalpy_kj_per_mol": 407.6}
{"substituent": "methyl", "molecule": "CC(NC(=O)c1ccccc1)C(=O)O", "product": "CC([NH])C(=O)O + O=[C]c1ccccc1", "bond_dissociation_enthalpy_kj_per_mol": 409.4}
{"substituent": "ethyl", "molecule": "CCC(NC(=O)c1ccccc1)C(=O)O", "product": "CCC([NH])C(=O)O + O=[C]c1ccccc1", "bond_dissociation_enthalpy_kj_per_mol": 409.8}
{"substituent": "nitro", "molecule": "O=C(NC(C(=O)O)[N+](=O)[O-])c1ccccc1", "product": "O=[C]c1ccccc1 + [NH]C(C(=O)O)[N+](=O)[O-]", "bond_dissociation_enthalpy_kj_per_mol": 410.6}
{"substituent": "amino", "molecule": "NC(NC(=O)c1ccccc1)C(=O)O", "product": "[NH]C(N)C(=O)O + O=[C]c1ccccc1", "bond_dissociation_enthalpy_kj_per_mol": 410.7}
{"substituent": "formyl", "molecule": "O=CC(NC(=O)c1ccccc1)C(=O)O", "product": "[NH]C(C=O)C(=O)O + O=[C]c1ccccc1", "bond_dissociation_enthalpy_kj_per_mol": 412.3}
{"substituent": "methylsulfonyl", "molecule": "CS(=O)(=O)C(NC(=O)c1ccccc1)C(=O)O", "product": "CS(=O)(=O)C([NH])C(=O)O + O=[C]c1ccccc1", "bond_dissociation_enthalpy_kj_per_mol": 413.0}
{"substituent": "hydroxy", "molecule": "O=C(NC(O)C(=O)O)c1ccccc1", "product": "O=[C]c1ccccc1 + [NH]C(O)C(=O)O", "bond_dissociation_enthalpy_kj_per_mol": 416.1}

{"substituent": "amino", "molecule": "NCC(=O)C(=O)CCCl", "product": "NC[C]=O + O=[C]CCCl", "bond_dissociation_enthalpy_kj_per_mol": 305.1}
{"substituent": "H", "molecule": "CC(=O)C(=O)CCCl", "product": "C[C]=O + O=[C]CCCl", "bond_dissociation_enthalpy_kj_per_mol": 308.6}
{"substituent": "silyl", "molecule": "O=C(C[SiH3])C(=O)CCCl", "product": "O=[C]C[SiH3] + O=[C]CCCl", "bond_dissociation_enthalpy_kj_per_mol": 310.1}
{"substituent": "cyano", "molecule": "N#CCC(=O)C(=O)CCCl", "product": "N#CC[C]=O + O=[C]CCCl", "bond_dissociation_enthalpy_kj_per_mol": 312.4}
{"substituent": "methoxymethyl", "molecule": "COCCC(=O)C(=O)CCCl", "product": "COCC[C]=O + O=[C]CCCl", "bond_dissociation_enthalpy_kj_per_mol": 314.4}
{"substituent": "acetyl", "molecule": "CC(=O)CC(=O)C(=O)CCCl", "product": "CC(=O)C[C]=O + O=[C]CCCl", "bond_dissociation_enthalpy_kj_per_mol": 315.4}
{"substituent": "carboxy", "molecule": "O=C(O)CC(=O)C(=O)CCCl", "product": "O=[C]CC(=O)O + O=[C]CCCl", "bond_dissociation_enthalpy_kj_per_mol": 316.6}

{"substituent": "nitro", "molecule": "O=[N+]([O-])CC(O)CF", "product": "O=[N+]([O-])C[CH]O + [CH2]F", "bond_dissociation_enthalpy_kj_per_mol": 363.3}
{"substituent": "amino", "molecule": "NCC(O)CF", "product": "NC[CH]O + [CH2]F", "bond_dissociation_enthalpy_kj_per_mol": 365.1}
{"substituent": "acetyl", "molecule": "CC(=O)CC(O)CF", "product": "CC(=O)C[CH]O + [CH2]F", "bond_dissociation_enthalpy_kj_per_mol": 366.7}
{"substituent": "fluoro", "molecule": "OC(CF)CF", "product": "O[CH]CF + [CH2]F", "bond_dissociation_enthalpy_kj_per_mol": 367.6}
{"substituent": "nitrosooxy", "molecule": "O=NOCC(O)CF", "product": "O=NOC[CH]O + [CH2]F", "bond_dissociation_enthalpy_kj_per_mol": 368.8}
{"substituent": "methoxy", "molecule": "COCC(O)CF", "product": "COC[CH]O + [CH2]F", "bond_dissociation_enthalpy_kj_per_mol": 369.4}
{"substituent": "vinyl", "molecule": "C=CCC(O)CF", "product": "C=CC[CH]O + [CH2]F", "bond_dissociation_enthalpy_kj_per_mol": 369.7}
{"substituent": "carboxy", "molecule": "O=C(O)CC(O)CF", "product": "O=C(O)C[CH]O + [CH2]F", "bond_dissociation_enthalpy_kj_per_mol": 369.7}
{"substituent": "diazomethyl", "molecule": "[N-]=[N+]=CCC(O)CF", "product": "[N-]=[N+]=CC[CH]O + [CH2]F", "bond_dissociation_enthalpy_kj_per_mol": 370.7}
{"substituent": "hydroxy", "molecule": "OCC(O)CF", "product": "O[CH]CO + [CH2]F", "bond_dissociation_enthalpy_kj_per_mol": 370.9}
{"substituent": "cyclopropyl", "molecule": "OC(CF)CC1CC1", "product": "O[CH]CC1CC1 + [CH2]F", "bond_dissociation_enthalpy_kj_per_mol": 372.3}
{"substituent": "H", "molecule": "CC(O)CF", "product": "C[CH]O + [CH2]F", "bond_dissociation_enthalpy_kj_per_mol": 375.1}